Star of single atoms of Al and O, Al10O11, calculated

Start (Å):
O (-0.09, 6.90, -0.01); Al (-0.69, 4.88, 0.04); O (-1.16, 3.05, -0.03); Al (-1.82, 1.31, -0.11); O (-2.43, -0.65, -0.03); Al (-3.07, -2.51, -0.05); O (-3.69, -4.33, 0.02); Al (-1.84, -3.85, 0.04); O (-0.08, -2.75, -0.05); Al (1.41, -1.61, -0.06); O (3.01, -0.46, -0.02); Al (4.57, 0.78, -0.01); O (6.20, 1.83, -0.01); Al (2.94, 2.08, -0.01); O (0.95, 2.11, -0.00); Al (-2.82, 2.10, -0.03); O (-4.89, 2.19, 0.07); Al (-4.45, 0.65, 0.07); O (1.67, -3.97, 0.11); Al (3.33, -5.10, -0.07); O (2.94, -2.50, 0.03)

Relaxed: Al7O8 and Al3O3
Energy released: 54.0 eV, ±2%

Relaxed positions (Å):
O (-2.58, 8.20, 0.10); Al (-2.49, 6.60, 0.05); O (-2.37, 4.95, -0.00); Al (-0.64, 1.51, -0.19); O (-1.37, 0.01, -0.35); Al (-2.84, -0.83, -0.22); O (-2.78, -2.51, -0.20); Al (-1.53, -3.67, -0.17); O (0.06, -3.18, 0.03); Al (1.72, -2.99, 0.12); O (2.31, -1.29, 0.04); Al (4.14, -1.10, 0.08); O (5.23, -2.32, 0.14); Al (2.36, 0.48, -0.04); O (1.06, 1.52, -0.10); Al (-2.46, 3.27, -0.05); O (-3.96, 2.49, -0.01); Al (-4.78, 0.99, -0.04); O (2.92, -3.88, 1.05); Al (4.98, -4.11, 0.20); O (3.01, -3.99, -0.54)

Heated to 2200 K, 1.5 ps at each temperature: Al10O11